## Electron affinities of radicals, calculated (isolated molecules, 298.15 K, ±0.03 eV)

{"radical": "Cc1nc(NC(=O)N(OC=N[O])c2nnnn2C(=O)P(C)C)co1", "anion": "Cc1nc(NC(=O)N(OC=N[O-])c2nnnn2C(=O)P(C)C)co1", "electron_affinity_ev": 2.389}
{"radical": "CCc1c[nH]cc1Oc1cc(C=N[O])ccc1[N+](=O)[O-]", "anion": "CCc1c[nH]cc1Oc1cc(C=N[O-])ccc1[N+](=O)[O-]", "electron_affinity_ev": 2.450}
{"radical": "C=CC1CCCC([O])O1", "anion": "C=CC1CCCC([O-])O1", "electron_affinity_ev": 2.486}
{"radical": "CCC1=C[N]C=C1Oc1cc(C=NO)ccc1[N+](=O)[O-]", "anion": "CCc1c[n-]cc1Oc1cc(C=NO)ccc1[N+](=O)[O-]", "electron_affinity_ev": 2.782}
{"radical": "[O]C(=O)c1cccc(F)n1", "anion": "O=C([O-])c1cccc(F)n1", "electron_affinity_ev": 3.757}
{"radical": "Cc1nc([N]C(=O)N(OC=NO)c2nnnn2C(=O)P(C)C)co1", "anion": "Cc1nc([N-]C(=O)N(OC=NO)c2nnnn2C(=O)P(C)C)co1", "electron_affinity_ev": 3.884}